Calculated reaction enthalpies from bond strengths (gas phase, 298.15 K, bond dissociation enthalpies in kcal/mol, machine-learned potential, ±0.5 kcal/mol)

C#CC(C)(C)CC(C)(C)C + S (hydrogen sulfide) -> CC(C)(C)CS + C#CC(C)C (isopropylacetylene): ΔH 0.5 kcal/mol
  broken: C-C in C#CC(C)(C)CC(C)(C)C 71.6, S-H in S (hydrogen sulfide) 90.9
  formed: C-S in CC(C)(C)CS 75.5, C-H in C#CC(C)C (isopropylacetylene) 86.5

C#CC(CC1CC1)C(=O)NCC(=O)OC + Cl (hydrogen chloride) -> C#CC(Cl)(CC1CC1)C(=O)NCC(=O)OC + [H][H] (hydrogen): ΔH 20.0 kcal/mol
  broken: C-H in C#CC(CC1CC1)C(=O)NCC(=O)OC 85.1, Cl-H in Cl (hydrogen chloride) 103.0
  formed: C-Cl in C#CC(Cl)(CC1CC1)C(=O)NCC(=O)OC 64.0, H-H in [H][H] (hydrogen) 104.1

OCC1CCC1 (hydroxymethylcyclobutane) + Cl (hydrogen chloride) -> ClC1CCC1 (chlorocyclobutane) + CO (methanol): ΔH 7.1 kcal/mol
  broken: C-C in OCC1CCC1 (hydroxymethylcyclobutane) 87.3, Cl-H in Cl (hydrogen chloride) 103.0
  formed: C-Cl in ClC1CCC1 (chlorocyclobutane) 87.2, C-H in CO (methanol) 96.0

CN=C(CF)OC + CCl (chloromethane) -> CF (fluoromethane) + CN=C(CCl)OC: ΔH 0.5 kcal/mol
  broken: F-C in CN=C(CF)OC 101.6, C-Cl in CCl (chloromethane) 83.6
  formed: F-C in CF (fluoromethane) 110.3, C-Cl in CN=C(CCl)OC 74.4